Calculated proton affinities (gas phase, 298.15 K, ±1.9 kJ/mol)

O=C1CC(F)CN1Br:

ion formed: atom, proton affinity (kJ/mol)
[OH+]=C1CC(F)CN1Br: O, 861

O=C1CC(F)CN1Cl:

[OH+]=C1CC(F)CN1Cl: O, 853

O=C1CC(O)CN1F:

OC1CC(=[OH+])N(F)C1: O, 855
O=C1CC([OH2+])CN1F: O, 734

O=C1CC(O)CN1S:

OC1CC(=[OH+])N(S)C1: O, 890
O=C1CC([OH2+])CN1S: O, 754

O=C1CC(S)CN1:

[OH+]=C1CC(S)CN1: O, 880
O=C1CC([SH2+])CN1: S, 774

O=C1CC(S)CN1Cl:

[OH+]=C1CC(S)CN1Cl: O, 861
O=C1CC([SH2+])CN1Cl: S, 758

O=C1CC(S)CN1S:

[OH+]=C1CC(S)CN1S: O, 876
O=C1CC([SH2+])CN1S: S, 768

O=C1CC([N+](=O)[O-])CN1:

O=[N+]([O-])C1CNC(=[OH+])C1: O, 854

O=C1CCCN1C1CC1:

[OH+]=C1CCCN1C1CC1: O, 919

O=C1CCCN1F:

[OH+]=C1CCCN1F: O, 855

O=CC1CC(=O)N(F)C1:

O=CC1CC(=[OH+])N(F)C1: O, 843
O=C1CC(C=[OH+])CN1F: O, 768

O=CC1CC(=O)N(O)C1:

O=CC1CC(=[OH+])N(O)C1: O, 869
O=CC1CC(=O)N([OH2+])C1: O, 772
O=C1CC(C=[OH+])CN1O: O, 772